**Conformers, calculated (isolated molecules, atoms numbered as in the SMILES, hydrogens last, machine-learned potential, ±0.4 kJ/mol)**

N#C[C@H]1CC[C@H]2OC[C@@]2(CNc2ncc3c(n2)NCNC3)C1

conformer: shape | energy above the lowest (kJ/mol)
1: C8-C9-C10-N11 -154°; C9-C10-N11-C12 -98°; C10-N11-C12-N13 -162° | 0.00
2: C8-C9-C10-N11 -155°; C9-C10-N11-C12 -77°; C10-N11-C12-N13 160° | 0.40
3: C8-C9-C10-N11 81°; C9-C10-N11-C12 95°; C10-N11-C12-N13 -2° | 3.43
4: C8-C9-C10-N11 -162°; C9-C10-N11-C12 -102°; C10-N11-C12-N13 11° | 14.33
5: C8-C9-C10-N11 101°; C9-C10-N11-C12 -62°; C10-N11-C12-N13 -5° | 18.29

N#C[C@H]1CC[C@@H]2OC[C@]2(CNc2ncc3c(n2)NCNC3)C1

1: C8-C9-C10-N11 -100°; C9-C10-N11-C12 64°; C10-N11-C12-N13 -173° | 0.00
2: C8-C9-C10-N11 45°; C9-C10-N11-C12 -97°; C10-N11-C12-N13 -168° | 4.21
3: C8-C9-C10-N11 -173°; C9-C10-N11-C12 -82°; C10-N11-C12-N13 12° | 4.58
4: C8-C9-C10-N11 -179°; C9-C10-N11-C12 -82°; C10-N11-C12-N13 1° | 8.13
5: C8-C9-C10-N11 124°; C9-C10-N11-C12 -94°; C10-N11-C12-N13 2° | 8.34

C=C(C)CC(=O)Cc1ccc(N)cc1

1: C1-C2-C4-C5 -115°; C2-C4-C5-O6 -114°; C4-C5-C7-C8 67°; C5-C7-C8-C9 -115°; C10-C11-N12-H26 -156° | 0.00
2: C1-C2-C4-C5 -110°; C2-C4-C5-O6 -95°; C4-C5-C7-C8 73°; C5-C7-C8-C9 -111°; C10-C11-N12-H26 156° | 0.59
3: C1-C2-C4-C5 -116°; C2-C4-C5-O6 15°; C4-C5-C7-C8 78°; C5-C7-C8-C9 -112°; C10-C11-N12-H26 27° | 1.98
4: C1-C2-C4-C5 116°; C2-C4-C5-O6 -18°; C4-C5-C7-C8 -75°; C5-C7-C8-C9 -63°; C10-C11-N12-H26 156° | 2.03
5: C1-C2-C4-C5 -107°; C2-C4-C5-O6 -69°; C4-C5-C7-C8 -58°; C5-C7-C8-C9 109°; C10-C11-N12-H26 27° | 2.05

CC(C)c1ccc2cccc(C(N)=O)c2c1

1: C1-C2-C4-C5 62°; C10-C11-C12-N13 -40°; C11-C12-N13-H29 -174° | 0.00
2: C1-C2-C4-C5 -117°; C10-C11-C12-N13 -40°; C11-C12-N13-H29 -174° | 1.22
3: C1-C2-C4-C5 -62°; C10-C11-C12-N13 137°; C11-C12-N13-H29 -15° | 4.01
4: C1-C2-C4-C5 -115°; C10-C11-C12-N13 -136°; C11-C12-N13-H29 16° | 5.51

O=C(CCC(=O)c1ccncc1)c1ccncc1

1: O1-C2-C3-C4 10°; C2-C3-C4-C5 69°; C3-C4-C5-O6 10°; C4-C5-C7-C8 176°; O1-C2-C13-C14 175° | 0.00
2: O1-C2-C3-C4 0°; C2-C3-C4-C5 180°; C3-C4-C5-O6 0°; C4-C5-C7-C8 0°; O1-C2-C13-C14 -180° | 1.59
3: O1-C2-C3-C4 -3°; C2-C3-C4-C5 -67°; C3-C4-C5-O6 -33°; C4-C5-C7-C8 151°; O1-C2-C13-C14 179° | 2.64
4: O1-C2-C3-C4 0°; C2-C3-C4-C5 -68°; C3-C4-C5-O6 -38°; C4-C5-C7-C8 -30°; O1-C2-C13-C14 -4° | 2.71
5: O1-C2-C3-C4 -33°; C2-C3-C4-C5 -69°; C3-C4-C5-O6 -1°; C4-C5-C7-C8 171°; O1-C2-C13-C14 151° | 2.93

c1ccc(CC[C@H]2CC[C@H]3C[C@]34CCCC[C@H]24)cc1

1: C3-C4-C5-C6 -107°; C4-C5-C6-C7 63°; C5-C6-C7-C8 79° | 0.00
2: C3-C4-C5-C6 76°; C4-C5-C6-C7 62°; C5-C6-C7-C8 70° | 0.54
3: C3-C4-C5-C6 -108°; C4-C5-C6-C7 58°; C5-C6-C7-C8 67° | 0.57
4: C3-C4-C5-C6 -86°; C4-C5-C6-C7 179°; C5-C6-C7-C8 -65° | 3.54
5: C3-C4-C5-C6 64°; C4-C5-C6-C7 62°; C5-C6-C7-C8 -79° | 4.85